Bonds broken and formed, calculated (isolated molecules, 298.15 K, bond dissociation enthalpies in kJ/mol, ±2 kJ/mol):

CC(=O)C(C)CCN(C)C + CCl (chloromethane) → CN(C)C (trimethylamine) + CC(=O)C(C)CCCl: ΔH 1.2 kJ/mol
  broken: N-C in CC(=O)C(C)CCN(C)C 341.6, C-Cl in CCl (chloromethane) 349.7
  formed: N-C in CN(C)C (trimethylamine) 329.9, C-Cl in CC(=O)C(C)CCCl 360.2

C#COc1ccccc1 (phenoxyacetylene) + O (water) → Oc1ccccc1 (phenol) + C#CO (hydroxyacetylene): ΔH 5.6 kJ/mol
  broken: C-O in C#COc1ccccc1 (phenoxyacetylene) 276.9, O-H in O (water) 496.4
  formed: C-O in Oc1ccccc1 (phenol) 465.9, O-H in C#CO (hydroxyacetylene) 301.8